Calculated positions (Å) and forces (eV/Å, ±0.009), a distorted molecule. Atoms in the order of the SMILES, hydrogens last

N/C=C/N:

Energy above the relaxed shape: 0.23 eV

10
positions, forces
N 0.71 -0.31 1.71 0.01 -0.02 -0.09
C 0.26 0.32 0.52 -0.08 0.14 -0.21
C -0.26 -0.32 -0.53 -0.66 -0.17 -0.87
N -0.78 0.28 -1.74 5.18 2.65 2.55
H 0.76 -1.31 1.62 0.00 0.00 0.01
H 1.61 0.03 2.00 0.02 0.01 0.00
H 0.31 1.40 0.54 -0.02 0.02 0.03
H -0.31 -1.40 -0.54 0.04 -0.04 0.09
H -0.75 1.31 -1.62 -0.34 -1.15 -0.44
H -1.62 -0.03 -2.00 -4.15 -1.45 -1.07